# Isomers, calculated (gas phase, 298.15 K)

## C4H4F3NO3 (±0.9 kJ/mol)

isomer: ΔH relative to the lowest isomer listed (kJ/mol)
- O=C1N[C@@H](OC(F)(F)F)[C@H]1O: 0
- O=C1N[C@@H](OC(F)(F)F)[C@@H]1O: 1

## C4H4ClF (±0.7 kJ/mol)

- C=C(F)/C=C/Cl: 0
- C=C(F)/C=C\Cl: 12

## C16H30BNO4 (±4 kJ/mol)

- OB(O)CCO[C@@H]1OC[C@@]2(CC[C@H]3CCCCCN3)CC[C@@H]12: 0
- CO[C@@H]1CCC[C@@H](O)[C@@]1([C@@H](N)/C=C/B(O)O)[C@@H](C)C1CCC1: 57